A distorted molecule, calculated positions (Å) and forces (eV/Å, ±0.009). Atoms in the order of the SMILES, hydrogens last

C=C[C@H](S/C=C/OC)C1CCC1:

Energy above the relaxed shape: 9.742 eV

atom x y z Fx Fy Fz
C1 -0.752 -1.877 1.469 1.089 2.444 -1.072
C2 -0.720 -0.456 1.631 0.172 -8.854 -13.954
C3 -0.596 0.314 0.311 -1.326 3.551 2.922
S4 0.976 1.451 0.300 -1.421 -1.356 -0.592
C5 2.117 0.150 0.123 2.371 -2.032 0.215
C6 2.878 -0.175 -1.034 -0.864 -2.247 9.617
O7 3.934 -1.016 -0.964 0.168 0.165 -1.734
C8 4.261 -1.880 0.143 3.635 1.325 -4.950
C9 -1.968 1.472 0.473 1.694 -12.826 -17.499
C10 -3.202 0.542 -0.052 1.624 8.270 -1.527
C11 -2.955 1.086 -1.567 -0.445 -8.185 1.055
C12 -1.933 1.968 -1.282 2.685 9.026 5.124
H13 -0.635 -2.334 2.395 -0.287 -1.447 1.464
H14 -0.557 -2.608 0.535 -0.793 2.492 1.961
H15 -0.630 -0.072 2.443 0.729 4.711 9.584
H16 -0.588 -0.246 -0.644 -0.284 0.207 0.840
H17 2.316 -0.407 1.136 -0.254 0.846 -2.179
H18 2.703 0.414 -1.779 -0.197 2.751 -5.218
H19 5.034 -2.577 -0.330 -0.713 1.286 1.196
H20 3.498 -2.418 0.367 -5.112 -3.557 1.401
H21 4.511 -1.334 0.963 1.414 1.519 2.190
H22 -1.765 2.018 1.114 2.501 9.232 11.138
H23 -2.989 -0.351 0.306 -0.425 -4.352 1.414
H24 -3.803 1.326 0.352 -2.641 -1.080 0.592
H25 -3.889 1.212 -1.978 -1.679 1.288 -1.455
H26 -2.522 0.156 -2.066 -0.538 1.009 0.031
H27 -2.465 3.197 -0.970 1.520 -3.155 -1.566
H28 -0.881 2.211 -1.794 -2.621 -1.029 0.999

Bond to hydrogen, length, relaxed length, force on H away from its neighbour:
C1–H13 1.039 1.081 1.908
C1–H14 1.202 1.083 -3.168
C2–H15 0.903 1.087 10.698
C3–H16 1.107 1.095 -0.831
C5–H17 1.173 1.080 -2.327
C6–H18 0.966 1.081 5.739
C8–H19 1.143 1.084 -1.761
C8–H20 0.960 1.092 6.383
C8–H21 1.016 1.091 2.931
C9–H22 0.866 1.092 14.649
C10–H23 0.985 1.089 4.366
C10–H24 1.067 1.088 0.918
C11–H25 1.028 1.087 2.265
C11–H26 1.141 1.088 -1.040
C12–H27 1.375 1.089 -3.763
C12–H28 1.195 1.089 -2.945